## Calculated electron affinities of radicals (isolated molecules, 298.15 K, machine-learned potential, ±2 kJ/mol)

radical,anion,electron affinity (kJ/mol)
O=C(CCCl)[C](O)CCO,O=C(CCCl)[C-](O)CCO,191.3
O=C(CCCl)[C](O)CF,O=C(CCCl)[C-](O)CF,198.6
O=C(CCO)[C](O)Br,O=C(CCO)[C-](O)Br,208.9
O=C(CCl)[C](O)c1ccc(F)cc1,O=C(CCl)[C-](O)c1ccc(F)cc1,210.0
O=C([CH]Cl)C(O)c1ccc(F)cc1,O=C([CH-]Cl)C(O)c1ccc(F)cc1,259.8
[O]C(CF)C(=O)CCCl,O=C(CCCl)C([O-])CF,284.4
[O]C(CCO)C(=O)CCCl,O=C(CCCl)C([O-])CCO,287.1
O=C([CH]CO)C(O)Br,O=C([CH-]CO)C(O)Br,288.0
O=C([CH]CCl)C(O)CCO,O=C([CH-]CCl)C(O)CCO,291.6
[O]C(C(=O)CCl)c1ccc(F)cc1,O=C(CCl)C([O-])c1ccc(F)cc1,302.7